Bond dissociation enthalpies, computed (gas phase, 298.15 K, some bonds left out, ±0.6 kcal/mol)

C#CCCC(C#N)c1ccc(C#N)cc1

| bond | radicals formed | bond dissociation enthalpy (kcal/mol) |
| --- | --- | --- |
| C-C | C#CC[CH2] + N#C[CH]c1ccc(C#N)cc1 | 73.5 |
| C-C | C#C[CH2] + [CH2]C(C#N)c1ccc(C#N)cc1 | 81.8 |
| C-H | C#CCC[C](C#N)c1ccc(C#N)cc1 + [H] (hydrogen atom) | 82.2 |
| C-H | C#C[CH]CC(C#N)c1ccc(C#N)cc1 + [H] (hydrogen atom) | 90.0 |
| C-C | C#CCC[CH]C#N + N#Cc1cc[c]cc1 | 95.0 |
| C-H | C#CC[CH]C(C#N)c1ccc(C#N)cc1 + [H] (hydrogen atom) | 101.4 |
| C-C | C#CCC[CH]c1ccc(C#N)cc1 + [C]#N | 106.6 |
| C-H | C#CCCC(C#N)c1[c]cc(C#N)cc1 + [H] (hydrogen atom) | 113.6 |
| C-H | C#CCCC(C#N)c1c[c]c(C#N)cc1 + [H] (hydrogen atom) | 114.7 |
| C-C | [C]#C + [CH2]CC(C#N)c1ccc(C#N)cc1 | 126.1 |
| C-C | C#CCCC(C#N)c1cc[c]cc1 + [C]#N | 133.3 |
| C-H | [C]#CCCC(C#N)c1ccc(C#N)cc1 + [H] (hydrogen atom) | 133.5 |

Nc1ccncc1OC1CC1OCc1ccc2ccccc2c1

| bond | radicals formed | bond dissociation enthalpy (kcal/mol) |
| --- | --- | --- |
| C-O | Nc1ccncc1[O] + [CH]1CC1OCc1ccc2ccccc2c1 | 70.2 |
| C-H | Nc1ccncc1OC1CC1O[CH]c1ccc2ccccc2c1 + [H] (hydrogen atom) | 84.9 |
| N-H | [NH]c1ccncc1OC1CC1OCc1ccc2ccccc2c1 + [H] (hydrogen atom) | 95.4 |
| C-O | Nc1ccncc1OC1[CH]C1 + [O]Cc1ccc2ccccc2c1 | 97.7 |
| C-H | Nc1ccncc1OC1C[C]1OCc1ccc2ccccc2c1 + [H] (hydrogen atom) | 102.5 |
| C-C | [CH2]OC1CC1Oc1cnccc1N + [c]1ccc2ccccc2c1 | 102.7 |
| C-H | Nc1ccncc1O[C]1CC1OCc1ccc2ccccc2c1 + [H] (hydrogen atom) | 104.0 |
| C-H | Nc1ccn[c]c1OC1CC1OCc1ccc2ccccc2c1 + [H] (hydrogen atom) | 105.5 |
| C-N | [NH2] (amino radical) + [c]1ccncc1OC1CC1OCc1ccc2ccccc2c1 | 107.2 |
| C-H | Nc1c[c]ncc1OC1CC1OCc1ccc2ccccc2c1 + [H] (hydrogen atom) | 107.7 |
| C-H | Nc1ccncc1OC1[CH]C1OCc1ccc2ccccc2c1 + [H] (hydrogen atom) | 109.8 |
| C-H | Nc1ccncc1OC1CC1OCc1ccc2c[c]ccc2c1 + [H] (hydrogen atom) | 112.6 |
| C-H | Nc1ccncc1OC1CC1OCc1ccc2cc[c]cc2c1 + [H] (hydrogen atom) | 112.7 |
| C-H | Nc1ccncc1OC1CC1OCc1ccc2ccc[c]c2c1 + [H] (hydrogen atom) | 112.8 |
| C-H | Nc1ccncc1OC1CC1OCc1c[c]c2ccccc2c1 + [H] (hydrogen atom) | 112.8 |
| C-H | Nc1ccncc1OC1CC1OCc1ccc2[c]cccc2c1 + [H] (hydrogen atom) | 113.0 |
| C-H | Nc1ccncc1OC1CC1OCc1[c]cc2ccccc2c1 + [H] (hydrogen atom) | 113.3 |
| C-H | Nc1[c]cncc1OC1CC1OCc1ccc2ccccc2c1 + [H] (hydrogen atom) | 113.6 |
| C-H | Nc1ccncc1OC1CC1OCc1[c]c2ccccc2cc1 + [H] (hydrogen atom) | 113.6 |

COc1ccc(C2COC(=O)C2S(C)=O)cc1

| bond | radicals formed | bond dissociation enthalpy (kcal/mol) |
| --- | --- | --- |
| C-S | COc1ccc(C2[CH]C(=O)OC2)cc1 + C[S]=O | 49.0 |
| C-S | COc1ccc(C2COC(=O)C2[S]=O)cc1 + [CH3] (methyl radical) | 56.0 |
| C-O | [CH3] (methyl radical) + CS(=O)C1C(=O)OCC1c1ccc([O])cc1 | 65.5 |
| C-H | COc1ccc([C]2COC(=O)C2S(C)=O)cc1 + [H] (hydrogen atom) | 84.6 |
| C-H | COc1ccc(C2COC(=O)[C]2S(C)=O)cc1 + [H] (hydrogen atom) | 92.6 |
| C-H | [CH2]Oc1ccc(C2COC(=O)C2S(C)=O)cc1 + [H] (hydrogen atom) | 97.8 |
| C-H | COc1ccc(C2[CH]OC(=O)C2S(C)=O)cc1 + [H] (hydrogen atom) | 98.7 |
| C-C | COc1cc[c]cc1 + CS(=O)C1[CH]COC1=O | 101.6 |
| C-H | [CH2]S(=O)C1C(=O)OCC1c1ccc(OC)cc1 + [H] (hydrogen atom) | 102.0 |
| C-O | C[O] (methoxy radical) + CS(=O)C1C(=O)OCC1c1cc[c]cc1 | 102.2 |
| C-H | COc1c[c]c(C2COC(=O)C2S(C)=O)cc1 + [H] (hydrogen atom) | 112.4 |
| C-H | COc1[c]cc(C2COC(=O)C2S(C)=O)cc1 + [H] (hydrogen atom) | 112.7 |